## Calculated reaction energies (gas phase, 298.15 K, ±0.8 kcal/mol)

reaction,type,ΔH (kcal/mol),ΔG (kcal/mol),log10 K
N#CC(N)(CN)Oc1ccccc1 + ClCl = N#CC(N)(CN)Oc1ccc(Cl)cc1 + Cl,chlorination of the aromatic ring,-27.3,-26.9,19.7
N#CC(N)(CN)Oc1ccccc1 + O[N+](=O)[O-] = N#CC(N)(CN)Oc1ccccc1[N+](=O)[O-] + O,nitration of the aromatic ring with nitric acid,-26.4,-24.8,18.2
N#CC(N)(CN)Oc1ccccc1 + C = C#N + CC(N)(CN)Oc1ccccc1,exchange of groups with methane,3.4,3.3,-2.4
N#CC(N)(CN)Oc1ccccc1 + ClCl = N#CC(N)(Oc1ccccc1)C(N)Cl + Cl,chlorination of a saturated carbon,-28.3,-27.4,20.0